Distorted molecules, computed positions (bohr), displacements from the relaxed shape (bohr), forces (hartree/bohr, ±0.00018) and work on the way back, half of force times distance (hartree). Atoms in the order of the SMILES, hydrogens last

**NC(=O)C[C@@H](C=O)c1ccccc1**

24
positions, displacements, forces, work
N 4.592 2.274 5.121 -0.079 -0.030 -0.025 0.0187 -0.0034 0.0293 0.0011
C 4.649 2.022 2.606 0.007 -0.066 0.021 -0.0507 0.0164 -0.0060 0.0008
O 6.524 1.970 1.355 -0.033 -0.005 0.041 0.0313 -0.0055 -0.0170 0.0009
C 1.998 2.066 1.328 -0.050 0.032 -0.040 0.0318 0.0008 0.0051 0.0009
C 1.396 -0.590 0.550 0.053 0.057 0.000 -0.0346 -0.0058 0.0097 0.0011
C 0.712 -2.272 2.866 0.020 0.039 0.087 0.0114 -0.0471 -0.1337 0.0066
O 0.455 -1.583 4.886 -0.018 -0.019 -0.042 -0.0136 0.0477 0.1249 0.0030
C -0.794 -0.701 -1.265 0.084 -0.004 -0.012 -0.0505 0.0165 0.0319 0.0023
C -0.566 -1.391 -3.748 -0.005 0.034 0.015 0.0416 -0.0185 -0.0256 0.0006
C -2.567 -1.477 -5.390 0.037 -0.043 0.028 -0.0351 0.0146 -0.0132 0.0011
C -5.017 -0.651 -4.516 -0.030 0.071 0.056 0.0242 -0.0372 -0.0818 0.0040
C -5.348 -0.067 -2.109 -0.028 -0.064 -0.043 -0.0060 0.0275 0.0683 0.0023
C -3.288 -0.011 -0.415 -0.009 -0.017 0.000 0.0242 -0.0075 -0.0048 0.0000
H 3.061 1.724 6.108 -0.056 -0.038 0.009 -0.0001 0.0008 -0.0039 0.0000
H 6.301 2.059 5.982 -0.053 0.012 -0.005 -0.0099 0.0016 -0.0024 -0.0003
H 0.549 2.793 2.540 -0.053 0.011 -0.088 -0.0071 0.0044 0.0092 0.0002
H 2.219 3.335 -0.274 0.069 0.109 0.032 -0.0026 -0.0036 -0.0029 0.0003
H 2.918 -1.445 -0.386 -0.042 0.067 0.021 0.0281 -0.0122 -0.0116 0.0011
H 0.338 -4.308 2.381 -0.010 0.006 0.067 0.0037 0.0072 -0.0031 0.0001
H 1.354 -1.925 -4.466 0.058 0.043 -0.041 -0.0193 0.0046 0.0073 0.0006
H -2.301 -2.016 -7.404 0.031 -0.020 -0.042 -0.0023 0.0044 0.0198 0.0005
H -6.599 -0.697 -5.884 -0.025 0.034 -0.028 0.0112 0.0022 0.0120 0.0003
H -7.203 0.552 -1.437 -0.033 0.007 -0.043 0.0071 -0.0041 -0.0010 0.0001
H -3.533 0.576 1.562 0.017 0.014 0.026 -0.0016 -0.0037 -0.0105 0.0002

Sum of the work: 0.0278 hartree. Energy above the relaxed shape: 0.0270 hartree

**ClC[C@@H](c1ccccc1)c1ccco1**

25
positions, displacements, forces, work
Cl 1.208 4.626 4.578 0.000 0.000 0.000 0.0000 0.0001 0.0001 0.0000
C 2.689 2.684 2.256 0.000 0.000 0.000 0.0000 -0.0002 0.0002 0.0000
C 1.193 0.249 1.840 0.000 0.000 0.000 0.0011 0.0006 0.0015 0.0000
C -1.421 0.722 0.799 0.000 0.000 0.000 0.0006 0.0001 -0.0004 0.0000
C -3.534 -0.200 2.062 0.000 0.000 0.000 -0.0002 0.0000 0.0001 0.0000
C -5.951 0.208 1.110 0.000 0.000 0.000 -0.0007 0.0000 0.0001 0.0000
C -6.278 1.547 -1.124 0.000 0.000 0.000 0.0007 0.0000 0.0004 0.0000
C -4.175 2.480 -2.398 0.000 0.000 0.000 0.0007 -0.0001 0.0003 0.0000
C -1.763 2.071 -1.442 0.000 0.000 0.000 -0.0007 -0.0002 0.0002 0.0000
C 2.663 -1.473 0.146 0.000 0.000 0.000 -0.0201 -0.0109 -0.0305 0.0000
C 2.007 -2.662 -2.145 -0.140 0.010 -0.083 0.1265 -0.0032 0.0847 0.0124
C 4.354 -4.117 -2.679 0.000 0.000 0.000 -0.0260 0.0083 -0.0060 0.0000
C 6.036 -3.681 -0.805 0.000 0.000 0.000 -0.0073 0.0003 -0.0044 0.0000
O 5.044 -2.073 0.942 0.000 0.000 0.000 -0.0102 0.0014 -0.0054 0.0000
H 4.577 2.264 2.935 0.000 0.000 0.000 -0.0001 0.0001 0.0001 0.0000
H 2.812 3.789 0.531 0.000 0.000 0.000 0.0000 0.0001 -0.0001 0.0000
H 1.001 -0.668 3.682 0.000 0.000 0.000 0.0000 0.0002 0.0001 0.0000
H -3.288 -1.235 3.808 0.000 0.000 0.000 0.0001 0.0000 0.0000 0.0000
H -7.576 -0.514 2.118 0.000 0.000 0.000 0.0004 0.0000 -0.0001 0.0000
H -8.151 1.870 -1.865 0.000 0.000 0.000 -0.0005 0.0000 -0.0002 0.0000
H -4.411 3.527 -4.135 0.000 0.000 0.000 -0.0001 0.0002 -0.0002 0.0000
H -0.141 2.790 -2.457 0.000 0.000 0.000 0.0000 0.0001 0.0000 0.0000
H 0.406 -2.554 -3.103 0.000 0.000 0.000 -0.0662 0.0044 -0.0397 0.0000
H 4.635 -5.312 -4.297 0.000 0.000 0.000 0.0023 -0.0011 0.0000 0.0000
H 7.924 -4.330 -0.440 0.000 0.000 0.000 -0.0002 -0.0003 -0.0007 0.0000

Sum of the work: 0.0124 hartree. Energy above the relaxed shape: 0.0120 hartree